# Conformers, computed (isolated molecules, atoms numbered as in the SMILES, hydrogens last, from a machine-learned potential, ±0.1 kcal/mol)

## C=C(C)CC(=O)N(C)CCF

conformer	shape	relative energy (kcal/mol)
1	C1-C2-C4-C5 -128°; C2-C4-C5-O6 -98°; C4-C5-N7-C8 10°; C5-N7-C9-C10 -81°; N7-C9-C10-F11 -63°	0.00
2	C1-C2-C4-C5 133°; C2-C4-C5-O6 104°; C4-C5-N7-C8 5°; C5-N7-C9-C10 -78°; N7-C9-C10-F11 -63°	0.02
3	C1-C2-C4-C5 -129°; C2-C4-C5-O6 -104°; C4-C5-N7-C8 6°; C5-N7-C9-C10 -80°; N7-C9-C10-F11 -65°	0.11
4	C1-C2-C4-C5 7°; C2-C4-C5-O6 -101°; C4-C5-N7-C8 7°; C5-N7-C9-C10 -82°; N7-C9-C10-F11 -64°	0.47
5	C1-C2-C4-C5 113°; C2-C4-C5-O6 -3°; C4-C5-N7-C8 10°; C5-N7-C9-C10 -80°; N7-C9-C10-F11 -64°	0.80

## C#CCCOOC

conformer	shape	relative energy (kcal/mol)
1	C2-C3-C4-O5 -178°; C3-C4-O5-O6 -68°; C4-O5-O6-C7 -124°	0.00
2	C2-C3-C4-O5 -177°; C3-C4-O5-O6 -71°; C4-O5-O6-C7 138°	0.11
3	C2-C3-C4-O5 -60°; C3-C4-O5-O6 -67°; C4-O5-O6-C7 134°	0.13
4	C2-C3-C4-O5 180°; C3-C4-O5-O6 -179°; C4-O5-O6-C7 -120°	0.78
5	C2-C3-C4-O5 69°; C3-C4-O5-O6 -178°; C4-O5-O6-C7 118°	1.17

## C=Cc1cc(F)[nH]n1

conformer	shape	relative energy (kcal/mol)
1	C1-C2-C3-C4 0°	0.00
2	C1-C2-C3-C4 180°	1.15

## C=CC(=O)C(=O)O

conformer	shape	relative energy (kcal/mol)
1	C1-C2-C3-O4 0°; C2-C3-C5-O6 0°; C3-C5-O7-H11 0°; hydrogen bond O7-H···O4 2.01 Å	0.00
2	C1-C2-C3-O4 -179°; C2-C3-C5-O6 0°; C3-C5-O7-H11 0°; hydrogen bond O7-H···O4 1.94 Å	0.55
3	C1-C2-C3-O4 0°; C2-C3-C5-O6 -1°; C3-C5-O7-H11 -180°	2.90
4	C1-C2-C3-O4 179°; C2-C3-C5-O6 -43°; C3-C5-O7-H11 177°	3.66
5	C1-C2-C3-O4 -180°; C2-C3-C5-O6 1°; C3-C5-O7-H11 180°	4.10

## CCCC[C@H](Br)Cc1ccccc1

conformer	shape	relative energy (kcal/mol)
1	C1-C2-C3-C4 -57°; C2-C3-C4-C5 -56°; C3-C4-C5-Br6 -63°; C4-C5-C7-C8 -67°; C5-C7-C8-C9 105°	0.00
2	C1-C2-C3-C4 -66°; C2-C3-C4-C5 -176°; C3-C4-C5-Br6 -66°; C4-C5-C7-C8 -67°; C5-C7-C8-C9 -72°	0.55
3	C1-C2-C3-C4 180°; C2-C3-C4-C5 -175°; C3-C4-C5-Br6 -65°; C4-C5-C7-C8 -173°; C5-C7-C8-C9 -104°	0.57
4	C1-C2-C3-C4 -63°; C2-C3-C4-C5 -174°; C3-C4-C5-Br6 65°; C4-C5-C7-C8 -61°; C5-C7-C8-C9 -70°	0.71
5	C1-C2-C3-C4 -179°; C2-C3-C4-C5 179°; C3-C4-C5-Br6 -169°; C4-C5-C7-C8 55°; C5-C7-C8-C9 -91°	1.16

## CC(C)(C)COc1cccc(C(F)(F)F)c1

conformer	shape	relative energy (kcal/mol)
1	C1-C2-C5-O6 62°; C2-C5-O6-C7 179°; C5-O6-C7-C8 -178°; C10-C11-C12-F13 19°	0.00
2	C1-C2-C5-O6 -180°; C2-C5-O6-C7 179°; C5-O6-C7-C8 -178°; C10-C11-C12-F13 169°	0.15
3	C1-C2-C5-O6 180°; C2-C5-O6-C7 -180°; C5-O6-C7-C8 0°; C10-C11-C12-F13 149°	0.31